## Tautomers (computed, gas phase, 298.15 K, ±0.7 kcal/mol)

tautomer A: tautomer B | ΔH (A to B) (kcal/mol) | ΔG (A to B) (kcal/mol) | B at equilibrium (%)
Sc1nc2ccc(C3CC3)cc2[nH]1: Sc1nc2cc(C3CC3)ccc2[nH]1 | 0.1 | -0.1 | 52
Sc1nc2ccc(C3CC3)cc2[nH]1: S=c1[nH]c2ccc(C3CC3)cc2[nH]1 | -8.7 | -8.1 | >99
Sc1nc2ccc(Cc3ccccc3)cc2[nH]1: Sc1nc2cc(Cc3ccccc3)ccc2[nH]1 | 0.0 | 0.0 | 51
Sc1nc2ccc(Cc3ccccc3)cc2[nH]1: S=c1[nH]c2ccc(Cc3ccccc3)cc2[nH]1 | -8.6 | -7.9 | >99
Sc1nc2ccccc2[nH]1: S=c1[nH]c2ccccc2[nH]1 | -8.6 | -7.4 | >99
c1cc2nc(C3CC3)[nH]c2cc1C1CC1: c1cc2[nH]c(C3CC3)nc2cc1C1CC1 | 1.7 | 1.7 | 6
c1ccc(Cc2ccc3nc[nH]c3c2)cc1: c1ccc(Cc2ccc3[nH]cnc3c2)cc1 | 0.1 | 0.2 | 42
c1nc2ccc(C3CC3)cc2[nH]1: c1nc2cc(C3CC3)ccc2[nH]1 | 0.3 | 0.3 | 40
Brc1ccc2ccc(Cc3ccccc3)nc2c1: Brc1ccc2c(c1)NC(=Cc1ccccc1)C=C2 | 10.4 | 10.2 | <1
C#Cc1ccc2ccc(C(C)C)nc2c1: C#Cc1ccc2c(c1)NC(=C(C)C)C=C2 | 14.5 | 13.6 | <1
C#Cc1ccc2ccc(C(N)=O)cc2n1: C#Cc1ccc2ccc(C(=N)O)cc2n1 | 11.9 | 12.3 | <1
C#Cc1ccc2ccc(C)nc2c1: C#Cc1ccc2c(c1)NC(=C)C=C2 | 15.0 | 15.4 | <1
C#Cc1ccc2ccc(N)cc2n1: C#Cc1ccc2ccc(=N)cc-2[nH]1 | 24.0 | 23.9 | <1